# Enthalpies of homolysis (computed, gas phase, 298.15 K, some bonds left out, ±0.018 eV)

## O=C(O)CN1CCN=N1

bond	radicals formed	enthalpy of homolysis (eV)
C-O	O=[C]CN1CCN=N1 + hydroxyl radical ([OH])	4.703
C-H	O=C(O)CN1[CH]CN=N1 + hydrogen atom ([H])	3.951
C-C	O=[C]O + [CH2]N1CCN=N1	3.627
C-H	O=C(O)[CH]N1CCN=N1 + hydrogen atom ([H])	3.564
C-H	O=C(O)CN1C[CH]N=N1 + hydrogen atom ([H])	3.562
C-N	[CH2]C(=O)O + C1CN=N[N]1	3.165

## OB(O)N1CCN=N1

bond	radicals formed	enthalpy of homolysis (eV)
B-O	hydroxyl radical ([OH]) + O[B]N1CCN=N1	6.219
O-H	[O]B(O)N1CCN=N1 + hydrogen atom ([H])	4.953
B-N	O[B]O + C1CN=N[N]1	4.834
C-H	OB(O)N1[CH]CN=N1 + hydrogen atom ([H])	3.934
C-H	OB(O)N1C[CH]N=N1 + hydrogen atom ([H])	3.542

## [SiH3]C1CN=NN1

bond	radicals formed	enthalpy of homolysis (eV)
Si-H	[SiH2]C1CN=NN1 + hydrogen atom ([H])	4.010
N-H	[SiH3]C1CN=N[N]1 + hydrogen atom ([H])	3.901
C-H	[SiH3][C]1CN=NN1 + hydrogen atom ([H])	3.603
C-H	[SiH3]C1[CH]N=NN1 + hydrogen atom ([H])	3.541
C-Si	[SiH3] + [CH]1CN=NN1	3.225

## BrC1CN1

bond	radicals formed	enthalpy of homolysis (eV)
C-H	BrC1[CH]N1 + hydrogen atom ([H])	4.575
C-H	Br[C]1CN1 + hydrogen atom ([H])	4.441
N-H	BrC1C[N]1 + hydrogen atom ([H])	4.148
C-Br	bromine atom ([Br]) + [CH]1CN1	3.257

## C1CC(C2CN2)C1

bond	radicals formed	enthalpy of homolysis (eV)
C-H	[CH]1NC1C1CCC1 + hydrogen atom ([H])	4.541
C-H	C1CC([C]2CN2)C1 + hydrogen atom ([H])	4.455
C-H	[CH]1CCC1C1CN1 + hydrogen atom ([H])	4.349
C-H	[CH]1CC(C2CN2)C1 + hydrogen atom ([H])	4.320
C-C	[CH]1CCC1 + [CH]1CN1	4.212
C-H	C1C[C](C2CN2)C1 + hydrogen atom ([H])	4.177
N-H	C1CC(C2C[N]2)C1 + hydrogen atom ([H])	4.076

## C1CC1C1CN1

bond	radicals formed	enthalpy of homolysis (eV)
C-H	[CH]1CC1C1CN1 + hydrogen atom ([H])	4.731
C-C	[CH]1CC1 + [CH]1CN1	4.603
C-H	C1C[C]1C1CN1 + hydrogen atom ([H])	4.586
C-H	[CH]1NC1C1CC1 + hydrogen atom ([H])	4.571
C-H	C1N[C]1C1CC1 + hydrogen atom ([H])	4.470
N-H	C1CC1C1C[N]1 + hydrogen atom ([H])	4.116

## C1NC1C1CO1

bond	radicals formed	enthalpy of homolysis (eV)
C-H	[CH]1NC1C1CO1 + hydrogen atom ([H])	4.570
C-H	[CH]1OC1C1CN1 + hydrogen atom ([H])	4.541
C-C	[CH]1CN1 + [CH]1CO1	4.481
C-H	C1N[C]1C1CO1 + hydrogen atom ([H])	4.451
C-H	C1O[C]1C1CN1 + hydrogen atom ([H])	4.427
N-H	C1[N]C1C1CO1 + hydrogen atom ([H])	4.152